**Conformers (calculated, gas phase, atoms numbered as in the SMILES, hydrogens last, ±0.1 kcal/mol)**

CP(C)[C@@H](Nc1nnns1)c1ccc2nnccc2c1

conformer: shape | energy above the lowest (kcal/mol)
- 1: C1-P2-C4-N5 -83°; P2-C4-N5-C6 -166°; C4-N5-C6-N7 161°; P2-C4-C11-C12 90° | 0.00
- 2: C1-P2-C4-N5 178°; P2-C4-N5-C6 -173°; C4-N5-C6-N7 -171°; P2-C4-C11-C12 -69° | 0.10
- 3: C1-P2-C4-N5 78°; P2-C4-N5-C6 -175°; C4-N5-C6-N7 -168°; P2-C4-C11-C12 98° | 0.15
- 4: C1-P2-C4-N5 180°; P2-C4-N5-C6 -169°; C4-N5-C6-N7 12°; P2-C4-C11-C12 105° | 0.66

CP(C)[C@@](O)(Cc1nc(Br)ns1)C(=O)O

- 1: C1-P2-C4-O5 55°; P2-C4-O5-H22 -109°; P2-C4-C6-C7 40°; C4-C6-C7-N8 53°; P2-C4-C13-O14 110°; hydrogen bond O5-H···O14 1.90 Å; hydrogen bond O15-H···N8 1.76 Å | 0.00
- 2: C1-P2-C4-O5 53°; P2-C4-O5-H22 156°; P2-C4-C6-C7 178°; C4-C6-C7-N8 49°; P2-C4-C13-O14 -74°; hydrogen bond O5-H···N8 1.93 Å; hydrogen bond O15-H···O5 1.94 Å | 0.40
- 3: C1-P2-C4-O5 149°; P2-C4-O5-H22 -101°; P2-C4-C6-C7 48°; C4-C6-C7-N8 57°; P2-C4-C13-O14 94°; hydrogen bond O5-H···O14 1.95 Å; hydrogen bond O15-H···N8 1.77 Å | 1.10
- 4: C1-P2-C4-O5 -68°; P2-C4-O5-H22 162°; P2-C4-C6-C7 -179°; C4-C6-C7-N8 50°; P2-C4-C13-O14 -85°; hydrogen bond O5-H···N8 1.93 Å; hydrogen bond O15-H···O5 1.97 Å | 1.15
- 5: C1-P2-C4-O5 -43°; P2-C4-O5-H22 -173°; P2-C4-C6-C7 172°; C4-C6-C7-N8 29°; P2-C4-C13-O14 107°; hydrogen bond O5-H···N8 2.14 Å | 2.38

CP(C)[C@@](O)(c1cccnc1)c1ncc(N)cc1[Si](C)(C)C

- 1: C1-P2-C4-O5 -41°; P2-C4-O5-H29 -106°; P2-C4-C6-C7 -178°; P2-C4-C12-N13 107°; C14-C15-N16-H35 -156°; hydrogen bond O5-H···N13 1.79 Å | 0.00
- 2: C1-P2-C4-O5 -39°; P2-C4-O5-H29 -107°; P2-C4-C6-C7 -7°; P2-C4-C12-N13 107°; C14-C15-N16-H35 25°; hydrogen bond O5-H···N13 1.79 Å | 0.13
- 3: C1-P2-C4-O5 -34°; P2-C4-O5-H29 -115°; P2-C4-C6-C7 156°; P2-C4-C12-N13 116°; C14-C15-N16-H35 25°; hydrogen bond O5-H···N13 1.80 Å | 0.21
- 4: C1-P2-C4-O5 -36°; P2-C4-O5-H29 -114°; P2-C4-C6-C7 -44°; P2-C4-C12-N13 115°; C14-C15-N16-H35 -26°; hydrogen bond O5-H···N13 1.83 Å | 0.25
- 5: C1-P2-C4-O5 -52°; P2-C4-O5-H29 -65°; P2-C4-C6-C7 71°; P2-C4-C12-N13 3°; C14-C15-N16-H35 -157° | 0.98